## Computed reaction thermochemistry (isolated molecules, 298.15 K, ±0.7 kcal/mol)

reaction: type, heat of reaction (kcal/mol), Gibbs energy of reaction (kcal/mol)
- COCC(C)C(F)(F)F + ClCl (chlorine) = CC(COCCl)C(F)(F)F + Cl (hydrogen chloride): chlorination of a saturated carbon, -31.7, -30.8
- CC(C)CC(CO)CCO + ClCl (chlorine) = CC(C)CC(CO)C(Cl)CO + Cl (hydrogen chloride): chlorination of a saturated carbon, -29.3, -29.2
- CC#CCO + C (methane) = CC#CC + CO (methanol): exchange of groups with methane, 2.7, 2.0
- CC(=O)c1cccc(OCO)c1 + O[N+](=O)[O-] (nitric acid) = CC(=O)c1cccc(OCO)c1[N+](=O)[O-] + O (water): nitration of the aromatic ring with nitric acid, -21.2, -19.6
- C[N+]([O-])=CN + ClCl (chlorine) = NC=[N+]([O-])CCl + Cl (hydrogen chloride): chlorination of a saturated carbon, -26.4, -26.0
- NC(=O)CC(=O)CF + [H][H] (hydrogen) = NC(=O)CC(O)CF: hydrogenation of the C=O bond, -19.9, -10.6
- CC(C)c1cc2cccc(Cl)c2[nH]1 + ClCl (chlorine) = CC(C)c1cc2cc(Cl)cc(Cl)c2[nH]1 + Cl (hydrogen chloride): chlorination of the aromatic ring, -29.6, -29.2
- CC(=O)Oc1ccc2nc(S)[nH]c2c1 + C (methane) = CC (ethane) + O=COc1ccc2nc(S)[nH]c2c1: exchange of groups with methane, 10.1, 9.9